Geometry (computed, isolated molecules, Å, at the energy minimum):

26
C9H11F3O3
H 1.8425 0.0759 3.5605
H -1.9662 -2.1282 -1.4892
O -2.8735 0.3338 -1.9627
H -2.5213 -1.2407 -0.0782
C -1.6062 -0.0590 -1.5658
H 0.4351 -1.6809 -0.7915
C 1.3418 -0.5475 1.4518
C -1.7014 -1.3369 -0.7865
C 2.9995 0.7946 1.7464
C 2.3302 0.1873 0.4945
O -0.9256 0.1832 1.3599
C -0.0765 -0.5902 0.9722
H 3.3034 1.8365 1.6941
H 1.8051 0.9397 -0.0925
F -2.3517 1.3525 -3.8791
C 1.7245 0.4582 2.5501
C -0.3934 -1.6332 -0.0836
F -2.5421 2.5378 -2.0952
H 1.7003 -1.5575 1.6599
H -0.4416 -2.6045 0.4141
O -0.6151 0.5401 -1.8454
H 3.8462 0.1919 2.0706
C -2.9884 1.4655 -2.7237
H 2.9365 -0.4268 -0.1667
H 1.0147 1.2827 2.5556
F -4.2767 1.6258 -2.9697
SMILES: O=C(CCC(=O)C1CCC1)OC(F)(F)F

22
C7H12O2S
C -1.7737 1.0590 -0.2033
H -0.3856 0.9512 1.4469
S 0.7761 2.1664 -0.2813
H 1.0677 -0.6337 0.8757
C 1.4045 0.5820 -0.8802
H -1.0255 2.5490 1.1554
C -2.9807 0.6760 0.6075
H 2.4637 -3.6972 -0.6278
C 2.0041 -2.8309 -0.1753
C -0.6726 1.6457 0.6603
O -3.0878 0.7760 1.8015
C 1.8928 -0.3611 0.2161
H -2.0844 1.7655 -0.9733
H 1.1368 -2.9970 0.4508
H -4.6961 -0.0361 0.4177
H 3.3593 -1.4726 -1.0009
H 0.6553 0.0909 -1.5018
H 2.6320 0.1674 0.8216
C 2.4875 -1.6048 -0.3681
O -3.9660 0.1871 -0.1735
H -1.4392 0.1639 -0.7301
H 2.2318 0.8533 -1.5377
SMILES: C=CCCSCCC(=O)O

25
C10H14O
H -1.8401 3.1461 -2.6208
C -0.0081 0.7567 -0.9581
H 2.1067 -4.4081 2.6836
C -1.0485 2.4057 -2.5033
O 1.6560 -3.2205 1.0488
H -1.7637 3.5944 -0.1329
C 1.5873 -3.5201 2.3758
H -1.0196 2.4215 0.9618
H 0.6242 -2.5932 4.0853
H -1.1632 1.6513 -3.2803
H -0.1829 -0.7745 2.1859
C 0.8460 -2.5989 3.0333
C 0.4219 -1.6520 2.0429
C -1.0946 1.7775 -1.1122
C -0.9689 2.8545 -0.0363
H -0.0930 2.9096 -2.6604
H -0.0138 3.3746 -0.1297
H 1.8514 -1.0879 -0.7863
C 0.9408 -2.0745 0.8623
C 0.8912 -1.5396 -0.5272
H -2.0546 1.2692 -0.9886
H 0.7420 -2.3797 -1.2100
H 1.0111 1.1219 -1.0702
H -1.2212 -0.9000 -0.5695
C -0.2064 -0.5339 -0.6939
SMILES: CC(C)/C=C/Cc1ccco1

25
C10H14O
H 0.3970 1.2767 1.3315
C 0.9278 0.6028 -1.2523
H 1.9684 0.7764 1.9092
H -1.5798 2.8097 -2.0613
H -2.3742 0.4213 -2.1675
H 0.3035 -2.2034 0.1617
C 1.6352 0.3356 -0.1521
H 0.0226 3.1952 -1.4198
H -1.3325 -0.8959 -1.6168
H -0.7211 -3.7792 2.1734
C -0.2560 -2.0388 3.3823
H -0.5253 -2.2206 4.4059
C 0.5583 -0.7850 1.7813
C -0.3352 -2.7788 2.2526
C 0.1982 -1.9586 1.2033
H 2.6446 -0.0405 -0.2672
H 1.4087 0.4511 -2.2153
C -0.5501 2.4607 -1.9846
O 0.2875 -0.8183 3.1177
C 1.1423 0.4827 1.2594
H -0.9576 -0.0372 -3.1142
H -0.1349 2.4140 -2.9929
H -0.8964 1.1638 -0.3127
C -0.4903 1.0854 -1.3226
C -1.3407 0.0808 -2.0988
SMILES: CC(C)/C=C\Cc1ccco1

49
C18H25N3O3
C 0.5345 2.5590 1.0367
H -0.5076 -3.0824 -1.5296
H 3.3453 0.8451 -2.9958
C -1.4295 1.9879 -0.4403
H -3.9193 2.7018 -0.8462
H 1.0338 0.1393 0.9064
H 3.3593 2.5910 -2.7752
C -0.2987 -0.8151 -0.2541
O -3.2789 0.4034 0.2429
C -3.3011 2.9099 0.0252
H -1.6626 1.5908 -1.4287
H 2.1858 -6.4712 0.7228
H -1.8554 4.0061 -1.3093
C 1.5055 -6.0457 1.4623
H 0.0268 2.2598 1.9573
H -0.4356 -5.4481 -1.7758
C 1.2244 -3.5738 1.8652
H -3.8736 3.4683 0.7634
H 0.7302 4.6332 1.5453
H -2.7334 -0.1262 -0.3524
C -1.2427 4.2751 0.7397
H -1.4708 5.3333 0.6041
H 1.9738 1.8226 -3.5656
H 0.1625 -6.4807 -0.6174
C 1.0436 -4.6820 1.0448
C 0.4109 -4.5041 -0.1964
C -1.9110 3.4648 -0.3652
H 2.0214 -6.0032 2.4184
C -2.6040 1.6091 0.4766
C 0.2592 4.0309 0.7682
C 0.0175 1.6501 -0.0867
O -1.1042 -0.7452 -1.1804
H 0.2849 1.9737 -2.1604
H -1.6565 3.9891 1.7111
H -2.3154 1.6694 1.5299
H 0.7117 4.3252 -0.1823
H 0.6653 -6.7366 1.5700
C 0.8101 -2.3039 1.4834
N 0.2645 -5.5860 -1.0662
H 1.5988 2.3699 1.1646
C -0.0108 -3.2345 -0.5804
C 2.1204 1.5395 -1.4106
C 2.7216 1.7087 -2.7838
H 0.9422 -1.4760 2.1648
O 2.7865 1.1624 -0.4590
H 1.6981 -3.7120 2.8284
C 0.1919 -2.1343 0.2458
N 0.1788 0.2790 0.3907
N 0.8020 1.8623 -1.3059
SMILES: CC(=O)N[C@@]1(NC(=O)c2ccc(C)c(N)c2)CCC[C@@H]2C[C@@H](O)[C@@H]21

17
C6H8O3
C 1.1184 0.2503 -1.2035
H -0.4517 1.5287 -1.9883
H 0.4101 -1.7610 -1.7075
O 0.1821 1.5369 2.0402
C -0.9912 1.0482 0.0788
H -0.3034 -0.7803 2.9627
C -0.4371 0.6899 1.4371
C -0.7797 -0.6572 1.9955
H -0.4626 -1.4334 1.3049
C 1.2944 -1.1634 -1.5321
H 2.2160 -1.4959 -1.9894
O -1.3275 -0.0084 -0.8247
H 1.9153 0.9484 -1.4345
O 1.4294 -0.6894 -0.1860
H -1.7058 1.8649 0.1124
H -1.8638 -0.7308 2.0999
C -0.2432 0.8526 -1.1652
SMILES: CC(=O)[C@@H]1O[C@@H]1[C@@H]1CO1